Electron affinities of radicals, computed (gas phase, 298.15 K, ±2 kJ/mol)

{"radical": "O=C1[C](OC(F)(F)F)CCC1B(O)O", "anion": "O=C1[C-](OC(F)(F)F)CCC1B(O)O", "electron_affinity_kj_per_mol": 246}
{"radical": "O=C1[C](B(O)O)CCC1OC(F)(F)F", "anion": "O=C1[C-](B(O)O)CCC1OC(F)(F)F", "electron_affinity_kj_per_mol": 280}
{"radical": "[O]B(O)C1CCC(OC(F)(F)F)C1=O", "anion": "O=C1C(OC(F)(F)F)CCC1B([O-])O", "electron_affinity_kj_per_mol": 357}